## Calculated enthalpies of isomers of C16H18N4O2S2 (gas phase, 298.15 K, ±1.4 kJ/mol)

isomer: enthalpy above the lowest of these (kJ/mol)
CN(c1ncc[nH]1)[C@@]1(S(N)(=O)=O)CC[C@@H](C#Cc2ccccc2)S1: 0.0
CN(c1ncc[nH]1)[C@@]1(S(N)(=O)=O)CC[C@H](C#Cc2ccccc2)S1: 8.2